Conformers, calculated (gas phase, atoms numbered as in the SMILES, hydrogens last, from a machine-learned potential, ±0.4 kJ/mol):

C[Si](C)(C)[C@H]1C[C@@H]1/C=C/Cl:

| conformer | shape | relative energy (kJ/mol) |
| --- | --- | --- |
| 1 | C1-Si2-C5-C6 -160°; C6-C7-C8-C9 -95° | 0.0 |
| 2 | C1-Si2-C5-C6 93°; C6-C7-C8-C9 25° | 0.6 |

C#C[C@H](/C=C/CCO)OC=C:

| conformer | shape | relative energy (kJ/mol) |
| --- | --- | --- |
| 1 | C2-C3-C4-C5 -2°; C4-C5-C6-C7 -110°; C5-C6-C7-O8 64°; C6-C7-O8-H20 -51°; C2-C3-O9-C10 -74° | 0.0 |
| 2 | C2-C3-C4-C5 -127°; C4-C5-C6-C7 -106°; C5-C6-C7-O8 64°; C6-C7-O8-H20 -53°; C2-C3-O9-C10 -74° | 0.2 |
| 3 | C2-C3-C4-C5 -105°; C4-C5-C6-C7 112°; C5-C6-C7-O8 -60°; C6-C7-O8-H20 60°; C2-C3-O9-C10 -160° | 2.6 |
| 4 | C2-C3-C4-C5 3°; C4-C5-C6-C7 116°; C5-C6-C7-O8 177°; C6-C7-O8-H20 178°; C2-C3-O9-C10 -74° | 4.6 |
| 5 | C2-C3-C4-C5 -127°; C4-C5-C6-C7 -110°; C5-C6-C7-O8 -61°; C6-C7-O8-H20 71°; C2-C3-O9-C10 -74° | 6.4 |

C#C[C@H](/C=C\CCO)OC=C:

| conformer | shape | relative energy (kJ/mol) |
| --- | --- | --- |
| 1 | C2-C3-C4-C5 -66°; C4-C5-C6-C7 -110°; C5-C6-C7-O8 60°; C6-C7-O8-H20 13°; C2-C3-O9-C10 -72° | 0.0 |
| 2 | C2-C3-C4-C5 77°; C4-C5-C6-C7 104°; C5-C6-C7-O8 -67°; C6-C7-O8-H20 -179°; C2-C3-O9-C10 -164° | 2.4 |
| 3 | C2-C3-C4-C5 108°; C4-C5-C6-C7 -90°; C5-C6-C7-O8 -176°; C6-C7-O8-H20 -179°; C2-C3-O9-C10 -74° | 3.8 |
| 4 | C2-C3-C4-C5 105°; C4-C5-C6-C7 -93°; C5-C6-C7-O8 -174°; C6-C7-O8-H20 -66°; C2-C3-O9-C10 -74° | 4.6 |
| 5 | C2-C3-C4-C5 163°; C4-C5-C6-C7 -128°; C5-C6-C7-O8 -63°; C6-C7-O8-H20 177°; C2-C3-O9-C10 -74° | 5.9 |

N#Cc1ccc(C/C(=N/O)c2ccncc2)cc1:

| conformer | shape | relative energy (kJ/mol) |
| --- | --- | --- |
| 1 | C5-C6-C7-C8 -75°; C6-C7-C8-N9 113°; C8-N9-O10-H23 -177°; C7-C8-C11-C12 -56° | 0.0 |
| 2 | C5-C6-C7-C8 -111°; C6-C7-C8-N9 -113°; C8-N9-O10-H23 177°; C7-C8-C11-C12 53° | 0.0 |
| 3 | C5-C6-C7-C8 -64°; C6-C7-C8-N9 115°; C8-N9-O10-H23 -176°; C7-C8-C11-C12 -53° | 0.2 |

N#Cc1ccc(C/C(=N\O)c2ccncc2)cc1:

| conformer | shape | relative energy (kJ/mol) |
| --- | --- | --- |
| 1 | C5-C6-C7-C8 -141°; C6-C7-C8-N9 -96°; C8-N9-O10-H23 -178°; C7-C8-C11-C12 164° | 0.0 |
| 2 | C5-C6-C7-C8 -105°; C6-C7-C8-N9 -101°; C8-N9-O10-H23 -176°; C7-C8-C11-C12 -148° | 2.8 |

COC(=O)[C@H]1CCC[C@H](C(=O)O)O1:

| conformer | shape | relative energy (kJ/mol) |
| --- | --- | --- |
| 1 | C1-O2-C3-O4 -1°; O2-C3-C5-C6 58°; C8-C9-C10-O11 52°; C9-C10-O12-H25 1°; C3 on C5 axial; C10 on C9 equatorial; hydrogen bond O12-H···O13 1.89 Å | 0.0 |
| 2 | C1-O2-C3-O4 0°; O2-C3-C5-C6 67°; C8-C9-C10-O11 -107°; C9-C10-O12-H25 -178°; C3 on C5 axial; C10 on C9 equatorial | 8.8 |
| 3 | C1-O2-C3-O4 0°; O2-C3-C5-C6 -149°; C8-C9-C10-O11 -103°; C9-C10-O12-H25 -177°; C3 on C5 axial; C10 on C9 equatorial | 11.0 |
| 4 | C1-O2-C3-O4 0°; O2-C3-C5-C6 -111°; C8-C9-C10-O11 44°; C9-C10-O12-H25 3°; hydrogen bond O12-H···O13 1.92 Å | 19.0 |
| 5 | C1-O2-C3-O4 1°; O2-C3-C5-C6 71°; C8-C9-C10-O11 60°; C9-C10-O12-H25 -2°; hydrogen bond O12-H···O13 1.88 Å | 24.5 |